# Conformers (calculated, isolated molecules, atoms numbered as in the SMILES, hydrogens last, ±0.004 eV)

## CO/C(=C/n1ncnn1)C(F)F

conformer	shape	relative energy (eV)
1	C1-O2-C3-C4 0°; C3-C4-N5-N6 9°; O2-C3-C10-F11 -55°	0.000
2	C1-O2-C3-C4 0°; C3-C4-N5-N6 -145°; O2-C3-C10-F11 -52°	0.013
3	C1-O2-C3-C4 133°; C3-C4-N5-N6 8°; O2-C3-C10-F11 -37°	0.093
4	C1-O2-C3-C4 135°; C3-C4-N5-N6 -157°; O2-C3-C10-F11 -38°	0.108
5	C1-O2-C3-C4 0°; C3-C4-N5-N6 -1°; O2-C3-C10-F11 120°	0.126

## CO/C(=N/[C@@H]1C[C@](NO)(OC)[C@H]1S(N)(=O)=O)[C@@H]1CCSC1

conformer	shape	relative energy (eV)
1	C1-O2-C3-N4 0°; C3-N4-C5-C6 -156°; C6-C7-N8-O9 177°; C7-N8-O9-H29 27°; C6-C7-O10-C11 61°; hydrogen bond O9-H···O10 2.14 Å; hydrogen bond N14-H···O9 2.03 Å	0.000
2	C1-O2-C3-N4 2°; C3-N4-C5-C6 -94°; C6-C7-N8-O9 169°; C7-N8-O9-H29 -110°; C6-C7-O10-C11 -167°; hydrogen bond O9-H···O15 2.10 Å	0.087
3	C1-O2-C3-N4 0°; C3-N4-C5-C6 -125°; C6-C7-N8-O9 -177°; C7-N8-O9-H29 -94°; C6-C7-O10-C11 -160°; hydrogen bond O9-H···O16 1.93 Å	0.123
4	C1-O2-C3-N4 -1°; C3-N4-C5-C6 -82°; C6-C7-N8-O9 -77°; C7-N8-O9-H29 127°; C6-C7-O10-C11 179°	0.133
5	C1-O2-C3-N4 2°; C3-N4-C5-C6 -87°; C6-C7-N8-O9 174°; C7-N8-O9-H29 27°; C6-C7-O10-C11 63°; hydrogen bond O9-H···O10 2.20 Å; hydrogen bond N14-H···O9 2.15 Å	0.154

## CO/C(=N\[C@@H]1CC[C@@H]2C[C@](N)(C(F)(F)F)[C@H]21)c1ccco1

conformer	shape	relative energy (eV)
1	C1-O2-C3-N4 -161°; C3-N4-C5-C6 -168°; C9-C10-N11-H33 159°; C9-C10-C12-F13 -49°; O2-C3-C17-C18 -146°	0.000
2	C1-O2-C3-N4 152°; C3-N4-C5-C6 -162°; C9-C10-N11-H33 -79°; C9-C10-C12-F13 -169°; O2-C3-C17-C18 152°	0.009
3	C1-O2-C3-N4 143°; C3-N4-C5-C6 -162°; C9-C10-N11-H33 -78°; C9-C10-C12-F13 -49°; O2-C3-C17-C18 -31°	0.084

## CO/C(=N/O)C(F)(F)/C=C/c1nnn[nH]1

conformer	shape	relative energy (eV)
1	C1-O2-C3-N4 0°; C3-N4-O5-H19 -178°; O2-C3-C6-F7 8°; C3-C6-C9-C10 113°; C9-C10-C11-N12 2°	0.000
2	C1-O2-C3-N4 0°; C3-N4-O5-H19 176°; O2-C3-C6-F7 123°; C3-C6-C9-C10 113°; C9-C10-C11-N12 -179°	0.011
3	C1-O2-C3-N4 1°; C3-N4-O5-H19 178°; O2-C3-C6-F7 -131°; C3-C6-C9-C10 108°; C9-C10-C11-N12 6°	0.016
4	C1-O2-C3-N4 0°; C3-N4-O5-H19 -179°; O2-C3-C6-F7 122°; C3-C6-C9-C10 119°; C9-C10-C11-N12 1°	0.044
5	C1-O2-C3-N4 1°; C3-N4-O5-H19 173°; O2-C3-C6-F7 14°; C3-C6-C9-C10 -2°; C9-C10-C11-N12 -7°	0.056

## CO/C(=N/O)C(F)(F)/C=C\c1nnn[nH]1

conformer	shape	relative energy (eV)
1	C1-O2-C3-N4 0°; C3-N4-O5-H19 -179°; O2-C3-C6-F7 2°; C3-C6-C9-C10 73°; C9-C10-C11-N12 -178°	0.000
2	C1-O2-C3-N4 0°; C3-N4-O5-H19 -180°; O2-C3-C6-F7 5°; C3-C6-C9-C10 76°; C9-C10-C11-N12 179°	0.001
3	C1-O2-C3-N4 0°; C3-N4-O5-H19 -179°; O2-C3-C6-F7 62°; C3-C6-C9-C10 -79°; C9-C10-C11-N12 179°; hydrogen bond N15-H···O5 1.90 Å	0.021
4	C1-O2-C3-N4 0°; C3-N4-O5-H19 175°; O2-C3-C6-F7 -127°; C3-C6-C9-C10 109°; C9-C10-C11-N12 170°; hydrogen bond N15-H···O5 2.24 Å	0.036

## CO/C(=N\O)C(F)(F)/C=C\c1nnn[nH]1

conformer	shape	relative energy (eV)
1	C1-O2-C3-N4 -29°; C3-N4-O5-H19 -177°; O2-C3-C6-F7 49°; C3-C6-C9-C10 -82°; C9-C10-C11-N12 -171°; hydrogen bond N15-H···N4 2.04 Å	0.000
2	C1-O2-C3-N4 -29°; C3-N4-O5-H19 178°; O2-C3-C6-F7 -169°; C3-C6-C9-C10 82°; C9-C10-C11-N12 171°; hydrogen bond N15-H···N4 2.05 Å	0.004
3	C1-O2-C3-N4 -167°; C3-N4-O5-H19 178°; O2-C3-C6-F7 -171°; C3-C6-C9-C10 79°; C9-C10-C11-N12 171°; hydrogen bond N15-H···N4 1.99 Å	0.093
4	C1-O2-C3-N4 165°; C3-N4-O5-H19 -180°; O2-C3-C6-F7 -53°; C3-C6-C9-C10 -179°; C9-C10-C11-N12 173°	0.148